Reaction thermochemistry (calculated, gas phase, 298.15 K, machine-learned potential, ±0.6 kcal/mol)

| reaction | type | heat of reaction (kcal/mol) | Gibbs energy of reaction (kcal/mol) |
| --- | --- | --- | --- |
| CSCN=CCC(C)C + methane (C) = ethane (CC) + CCCC=NCSC | exchange of groups with methane | 4.6 | 3.2 |
| CSCN=CCC(C)C + hydrogen peroxide (OO) = CC(C)CC=NCS(C)=O + water (O) | oxidation of the sulfur atom with hydrogen peroxide | -53.6 | -51.5 |
| CSCN=CCC(C)C + methane (C) = isobutane (CC(C)C) + CC=NCSC | exchange of groups with methane | 2.7 | 0.9 |
| CSCN=CCC(C)C + chlorine (ClCl) = CSCN=CC(Cl)C(C)C + hydrogen chloride (Cl) | chlorination of a saturated carbon | -29.8 | -29.2 |
| CSCN=CCC(C)C + hydrogen ([H][H]) = CSCNCCC(C)C | hydrogenation of the C=N bond | -20.5 | -11.5 |
| CSCN=CCC(C)C + chlorine (ClCl) = CC(C)CC=NCSCCl + hydrogen chloride (Cl) | chlorination of a saturated carbon | -23.9 | -22.4 |
| CSCN=CCCO = CSCN=CCC=O + hydrogen ([H][H]) | loss of hydrogen from the alcohol | 20.8 | 11.3 |
| CSCN=CCCO + hydrogen peroxide (OO) = CS(=O)CN=CCCO + water (O) | oxidation of the sulfur atom with hydrogen peroxide | -53.4 | -51.4 |
| CSCN=CCCO + chlorine (ClCl) = CSCN=CC(Cl)CO + hydrogen chloride (Cl) | chlorination of a saturated carbon | -28.7 | -28.1 |
| CSCN=CCCO + chlorine (ClCl) = CSC(Cl)N=CCCO + hydrogen chloride (Cl) | chlorination of a saturated carbon | -29.0 | -28.3 |
| CSCN=CCCO + methane (C) = CCC=NCSC + methanol (CO) | exchange of groups with methane | 8.2 | 5.5 |
| CSCN=CCCO + hydrogen ([H][H]) = CSCNCCCO | hydrogenation of the C=N bond | -18.9 | -9.4 |
| CSCN=CCCO + methane (C) = C=NCSC + 1-propanol (CCCO) | exchange of groups with methane | 11.5 | 8.8 |
| CSCN=CCCO = C=CC=NCSC + water (O) | loss of water | 8.5 | -3.0 |